Bonds broken and formed, computed (gas phase, 298.15 K, bond dissociation enthalpies in kJ/mol, machine-learned potential, ±2 kJ/mol):

C#Cc1coc(SC)n1 + F (hydrogen fluoride) -> C#CF (fluoroacetylene) + CSc1ncco1; broken C-C in C#Cc1coc(SC)n1 606, F-H in F (hydrogen fluoride) 570; formed C-F in C#CF (fluoroacetylene) 542, C-H in CSc1ncco1 498; ΔH 1176 - 1040 = 136 kJ/mol

COCCCCBr + BrBr (bromine) -> COC(Br)CCCBr + Br (hydrogen bromide); broken C-H in COCCCCBr 397, Br-Br in BrBr (bromine) 192; formed C-Br in COC(Br)CCCBr 293, H-Br in Br (hydrogen bromide) 365; ΔH 589 - 658 = -69 kJ/mol

[SiH3]CO[SiH3] + CCl (chloromethane) -> CO[SiH3] + [SiH3]CCl; broken O-C in [SiH3]CO[SiH3] 372, C-Cl in CCl (chloromethane) 350; formed O-C in CO[SiH3] 393, C-Cl in [SiH3]CCl 335; ΔH 722 - 728 = -6 kJ/mol

CS(=O)CC(Br)C1CC1 + ClCl (chlorine) -> Cl (hydrogen chloride) + CS(=O)CC(Cl)(Br)C1CC1; broken H-C in CS(=O)CC(Br)C1CC1 396, Cl-Cl in ClCl (chlorine) 242; formed H-Cl in Cl (hydrogen chloride) 431, C-Cl in CS(=O)CC(Cl)(Br)C1CC1 309; ΔH 638 - 740 = -102 kJ/mol